**Calculated tautomeric equilibria (isolated molecules, 298.15 K, ±0.03 eV)**

| tautomer A | tautomer B | ΔH (A to B) (eV) | ΔG (A to B) (eV) | B at equilibrium (%) |
| --- | --- | --- | --- | --- |
| OC=C(Cc1ccco1)c1ccco1 | O=CC(Cc1ccco1)c1ccco1 | -0.081 | -0.115 | 99 |